Calculated positions (Å), displacements from the relaxed shape (Å), forces (eV/Å, ±0.009) and work on the way back, half of force times distance (eV), distorted molecules. Atoms in the order of the SMILES, hydrogens last

COCc1ccc([N+](=O)[O-])s1

Positions:
C1 -1.404 -2.041 -1.334
O2 -0.032 -1.962 -1.671
C3 0.866 -1.749 -0.575
C4 0.593 -0.381 0.060
C5 0.410 -0.070 1.382
C6 0.290 1.322 1.612
C7 0.382 2.009 0.437
N8 0.279 3.435 0.284
O9 0.126 4.102 1.297
O10 0.353 3.876 -0.856
S11 0.610 1.018 -0.940
H12 -1.769 -1.102 -0.913
H13 -1.942 -2.256 -2.252
H14 -1.580 -2.846 -0.614
H15 0.597 -2.490 0.231
H16 1.809 -1.858 -0.897
H17 0.361 -0.819 2.159
H18 0.136 1.802 2.564

Displacements:
C1 0.000 0.000 0.000
O2 0.000 0.000 0.000
C3 0.082 -0.009 -0.028
C4 0.000 0.000 0.000
C5 0.000 0.000 0.000
C6 0.000 0.000 0.000
C7 0.000 0.000 0.000
N8 0.000 0.000 0.000
O9 0.000 0.000 0.000
O10 0.000 0.000 0.000
S11 0.000 0.000 0.000
H12 0.000 0.000 0.000
H13 0.000 0.000 0.000
H14 0.000 0.000 0.000
H15 0.000 0.000 0.000
H16 0.000 0.000 0.000
H17 0.000 0.000 0.000
H18 0.000 0.000 0.000

Forces:
C1 0.286 0.040 0.280
O2 0.827 -0.008 -0.213
C3 -5.666 0.455 2.232
C4 0.667 -0.458 -0.433
C5 -0.018 -0.097 0.017
C6 -0.056 -0.027 -0.004
C7 -0.008 0.046 -0.031
N8 -0.021 -0.008 0.021
O9 0.005 -0.013 -0.025
O10 0.005 0.014 0.005
S11 0.008 0.015 0.023
H12 -0.016 0.004 0.014
H13 0.062 0.004 -0.003
H14 -0.016 0.002 0.011
H15 0.631 0.411 -0.612
H16 3.272 -0.393 -1.286
H17 0.040 0.011 0.001
H18 -0.004 0.000 0.005

Work:
C1 0.000
O2 0.000
C3 0.266
C4 0.000
C5 0.000
C6 0.000
C7 0.000
N8 0.000
O9 0.000
O10 0.000
S11 0.000
H12 0.000
H13 0.000
H14 0.000
H15 0.000
H16 0.000
H17 0.000
H18 0.000

Sum of the work: 0.266 eV. Energy above the relaxed shape: 0.249 eV

O[C@@H]([SiH3])/C=C\c1ccco1

Positions:
O1 -0.907 -2.132 -2.257
C2 -0.547 -1.182 -1.433
Si3 0.179 0.340 -2.672
C4 -1.715 -0.656 -0.435
C5 -1.421 0.008 0.760
C6 -0.163 0.281 1.281
C7 -0.041 0.922 2.445
C8 1.470 0.803 2.681
C9 2.192 0.710 1.711
O10 1.181 0.005 0.843
H11 -1.128 -2.894 -1.703
H12 0.275 -1.322 -1.104
H13 0.472 1.400 -1.844
H14 -1.249 0.790 -3.559
H15 1.135 -0.197 -3.648
H16 -2.427 -0.692 -0.990
H17 -2.267 0.497 1.137
H18 -0.800 1.157 3.327
H19 1.915 1.540 3.583
H20 3.002 0.661 1.553

Displacements:
O1 -0.054 0.010 0.019
C2 -0.155 -0.126 0.029
Si3 0.060 0.028 -0.001
C4 -0.241 -0.087 0.118
C5 -0.067 -0.024 0.117
C6 -0.012 -0.078 -0.087
C7 -0.056 0.011 -0.162
C8 0.049 -0.225 -0.136
C9 0.183 0.165 0.016
O10 0.109 -0.127 0.042
H11 -0.043 -0.024 -0.008
H12 -0.215 0.028 -0.214
H13 -0.152 -0.063 0.056
H14 -0.186 0.071 -0.106
H15 -0.036 -0.008 -0.073
H16 0.047 0.009 -0.038
H17 -0.008 0.163 -0.015
H18 -0.025 -0.034 0.048
H19 -0.013 0.118 -0.096
H20 -0.029 0.231 0.167

Forces:
O1 -2.105 -3.990 -2.098
C2 -8.246 7.556 -1.990
Si3 -4.887 -1.996 -1.359
C4 12.759 0.608 5.223
C5 -1.786 -2.552 -5.615
C6 3.450 0.585 1.469
C7 1.777 -0.585 4.122
C8 -5.082 8.189 12.392
C9 -18.049 -3.340 -3.543
O10 -0.695 0.136 -3.392
H11 0.021 -0.104 -0.611
H12 10.092 -2.226 5.621
H13 0.973 1.730 1.073
H14 2.268 -0.550 1.181
H15 0.301 0.104 0.191
H16 -9.628 -0.171 -5.212
H17 -0.636 0.684 1.331
H18 1.683 -0.463 -2.497
H19 -1.146 -2.401 -1.771
H20 18.938 -1.214 -4.513

Work:
O1 -0.017
C2 -0.134
Si3 0.174
C4 1.256
C5 0.238
C6 0.107
C7 0.387
C8 1.888
C9 1.955
O10 0.118
H11 -0.003
H12 1.718
H13 0.098
H14 0.293
H15 0.013
H16 0.128
H17 -0.048
H18 0.073
H19 0.049
H20 0.792

Sum of the work: 9.084 eV. Energy above the relaxed shape: 9.079 eV